Electron affinities of radicals, computed (isolated molecules, 298.15 K, machine-learned potential, ±0.5 kcal/mol):

radical,anion,electron affinity (kcal/mol)
CSC[N]C(=O)OCS,CSC[N-]C(=O)OCS,74.0
CSCNC(=O)OC[S],CSCNC(=O)OC[S-],64.3
CSC[N]C(=O)OC[N+](=O)[O-],CSC[N-]C(=O)OC[N+](=O)[O-],80.8
CSCOC(=O)[N]CC(=O)O,CSCOC(=O)[N-]CC(=O)O,87.8
CSCOC(=O)N[CH]C(=O)O,CSCOC(=O)N[CH-]C(=O)O,41.4
CSCOC(=O)NCC([O])=O,CSCOC(=O)NCC(=O)[O-],93.8
CSCOC(=O)[N]CC(C)(C)C,CSCOC(=O)[N-]CC(C)(C)C,68.1
CSCOC(=O)[N]CC1CC1,CSCOC(=O)[N-]CC1CC1,69.3
CSCOC(=O)[N]CCc1ccccc1,CSCOC(=O)[N-]CCc1ccccc1,71.6